## Geometry, calculated (isolated molecules, Å, at the energy minimum)

29
C11H13F2NO2
C -0.134 0.619 -1.078
C 0.230 -1.801 -0.585
H 1.389 -0.462 2.950
H 0.761 3.374 0.705
C -2.020 2.109 -0.748
C -1.479 0.938 -1.260
H -2.596 4.490 0.066
C 0.128 2.692 0.152
H 1.488 -0.585 -1.804
H -3.068 2.333 -0.900
C 0.633 -3.159 -1.124
H -0.811 -1.871 -0.271
F -0.200 -3.488 -2.145
H 1.704 1.292 -0.208
H 1.233 -2.035 3.768
O -0.290 -2.777 1.836
H 2.558 -1.731 2.614
H -2.117 0.262 -1.815
C 0.424 -0.679 -1.590
N -1.772 4.154 0.536
C -1.220 3.003 -0.033
C 0.645 -2.026 1.730
C 0.657 1.517 -0.364
F 1.892 -3.118 -1.627
C 1.514 -1.539 2.847
O 1.047 -1.501 0.552
H 0.587 -3.942 -0.371
H -0.075 -0.968 -2.515
H -1.110 4.898 0.682
SMILES: CC(=O)O[C@@H](Cc1ccc(N)cc1)C(F)F

26
C9H16O
H 2.006 1.135 -2.351
H 1.320 1.458 0.645
H -1.825 -0.992 -0.587
C 1.041 0.968 -2.829
C -0.883 -0.976 -0.034
H -3.078 -0.482 1.560
C 0.258 -0.622 -0.997
C -0.040 0.647 -1.807
H 0.786 1.863 -3.395
C 1.488 0.433 0.989
H 1.164 0.145 -3.532
H 0.271 0.701 2.753
C -2.123 -0.467 2.085
H -0.997 0.500 -2.313
H -1.935 -1.472 2.468
C -0.994 -0.032 1.162
C 0.336 0.016 1.906
H 0.415 -1.443 -1.699
O 2.575 -1.028 -0.558
H 2.451 0.399 1.494
H 0.545 -0.976 2.318
H -2.216 0.205 2.939
H -0.178 1.497 -1.136
C 1.554 -0.464 -0.226
H -1.217 0.976 0.797
H -0.725 -1.989 0.348
SMILES: CC[C@@H]1C[C@@H](C)CCC1=O

26
C9H16O
H -0.673 3.090 1.271
H 0.029 1.571 -0.651
C -0.070 -0.583 -0.690
H 2.169 -0.802 1.950
C -1.338 2.294 1.611
H 0.475 0.767 3.000
O 2.302 -0.949 -0.549
C 1.252 -0.780 0.032
C -0.632 0.784 -0.271
H -1.461 0.158 1.593
H -0.855 -0.337 -2.658
C 0.265 -2.174 -2.640
C 1.173 -0.661 1.536
H -0.574 -2.800 -2.331
H 1.176 -2.581 -2.206
H 0.522 -1.455 1.911
H 0.884 -0.115 -2.543
H -0.756 -1.348 -0.302
C 0.579 0.698 1.916
H 1.270 1.490 1.611
H -1.453 2.393 2.690
H -2.313 2.453 1.150
C -0.769 0.933 1.241
H -1.603 0.929 -0.750
H 0.349 -2.243 -3.723
C 0.053 -0.732 -2.198
SMILES: CC[C@@H]1C[C@H](C)CCC1=O